Enthalpies of homolysis of CC(=O)Oc1cnccc1N (calculated, gas phase, 298.15 K, from a machine-learned potential, ±2 kJ/mol)

bond: radicals formed | enthalpy of homolysis (kJ/mol)
C-O: acetyl radical, C[C]=O + Nc1ccncc1[O] | 289
C-C: methyl radical, [CH3] + Nc1ccncc1O[C]=O | 393
N-H: CC(=O)Oc1cnccc1[NH] + hydrogen atom, [H] | 403
C-H: [CH2]C(=O)Oc1cnccc1N + hydrogen atom, [H] | 412
C-O: CC([O])=O + Nc1[c]cncc1 | 421
C-N: CC(=O)Oc1[c]ccnc1 + amino radical, [NH2] | 450
C-H: CC(=O)Oc1[c]nccc1N + hydrogen atom, [H] | 451
C-H: CC(=O)Oc1cn[c]cc1N + hydrogen atom, [H] | 452
C-H: CC(=O)Oc1cnc[c]c1N + hydrogen atom, [H] | 475